Conformers, calculated (gas phase, atoms numbered as in the SMILES, hydrogens last, ±0.4 kJ/mol)

**CC/N=C/O**

conformer  shape                                 relative energy (kJ/mol)
1          C1-C2-N3-C4 -120°; N3-C4-O5-H12 0°    0.0
2          C1-C2-N3-C4 119°; N3-C4-O5-H12 -179°  21.1

**CC/N=C\O**

conformer  shape                                relative energy (kJ/mol)
1          C1-C2-N3-C4 180°; N3-C4-O5-H12 0°    0.0
2          C1-C2-N3-C4 87°; N3-C4-O5-H12 0°     2.4
3          C1-C2-N3-C4 180°; N3-C4-O5-H12 179°  3.2
4          C1-C2-N3-C4 91°; N3-C4-O5-H12 178°   3.8